# Geometry, computed (gas phase, Å, at the energy minimum)

25
C11H12FN
C 1.7838 1.1867 -1.8526
N 1.9119 -0.5484 -0.1441
C 1.0898 -0.0465 3.1608
C 0.8420 -0.6535 2.0023
C 0.8688 0.0454 0.6732
H 0.5928 -1.7089 1.9742
H 1.3333 1.0072 3.1991
H 3.2864 -0.2695 -1.6667
H -3.5339 1.4822 0.0223
H -2.2997 -1.9753 -2.1488
C -3.0149 -0.2591 -1.1007
H 2.2283 1.6037 -2.7419
H -1.2633 1.6620 1.0321
C 2.3729 0.1425 -1.2581
H 1.0798 1.1101 0.8413
C -2.7567 0.7720 -0.2159
C -0.7894 -1.0854 -0.8822
C -2.0559 -1.1922 -1.4467
C -0.4944 -0.0613 0.0119
H -0.0144 -1.7887 -1.1502
H 1.0495 -0.5840 4.0971
H 2.6485 -0.9650 0.4005
H 0.8600 1.6171 -1.4976
C -1.4856 0.8611 0.3382
F -4.2395 -0.3522 -1.6476
SMILES: C=CN[C@H](C=C)c1ccc(F)cc1

42
C16H22N2O2
H 1.5455 -3.4019 0.5572
H -3.0223 1.0688 -0.1121
C 1.2745 -0.1451 -0.3520
H 3.4010 -0.7843 2.0446
H 3.0554 -5.0960 3.2805
H -3.5702 3.2313 -1.0465
C 2.6338 -1.2711 1.4433
C 2.3852 -4.2409 3.2765
H 0.2327 -4.4900 3.0497
H -0.5327 2.0415 2.2368
C 1.6016 -0.2772 0.9899
C -1.3817 1.5210 -2.4821
H 3.1202 -1.7422 0.5798
C 0.9385 0.5225 1.9241
N 2.0079 -2.2777 2.2883
N -1.5490 2.7436 -1.7049
C 0.3049 0.7634 -0.7860
H -2.8007 2.0406 1.3421
O -3.8058 2.9890 -0.1417
C -1.4365 2.5263 -0.2608
H -1.4132 0.9055 -4.5837
H -2.2709 3.7586 -3.8738
H 0.7464 1.5346 -2.7355
O 3.0881 -3.1733 2.6600
H 1.1810 0.4263 2.9736
C -0.0045 0.8988 -2.2545
H 1.1680 -5.3399 1.8181
H 1.7807 -0.7626 -1.0857
C 1.1266 -3.1840 1.5474
C -0.3571 1.5524 0.1531
H -0.8570 3.4192 -2.0063
H -1.2330 3.5020 0.1858
C -0.0278 1.4214 1.5062
H 2.1252 -3.9682 4.3008
C -1.6221 1.7555 -3.9431
H 0.0541 -0.0786 -2.7383
C -2.0407 2.8976 -4.4848
C -2.8069 2.0796 0.2543
C 1.1202 -4.4387 2.4239
H -2.1329 0.8087 -2.1241
H 0.1488 -2.7231 1.4324
H -2.1757 2.9865 -5.5525
SMILES: C=C[C@H]1Cc2cc(CN3CCCO3)ccc2[C@H](CO)N1

42
C16H22N2O2
H -5.0163 -3.7635 -1.8219
H 3.7894 1.9021 3.7823
H 3.8206 0.7523 5.2271
H 2.6532 -0.7299 1.5464
C 2.8505 0.0301 3.5102
C 2.3709 0.1809 2.0993
C 2.6725 1.4418 0.0220
H 3.9175 1.4065 1.6218
H -3.4412 0.0114 -0.5454
C -0.4926 0.8362 -1.9856
H -0.8222 0.9451 -3.0107
C 0.8530 0.3012 2.0528
C -2.8839 -3.5744 -1.3361
H -3.0732 -4.2372 -0.4963
O -2.5934 -2.2969 -0.7921
H 2.8152 3.0349 -1.4459
H -3.9455 -3.8094 -3.2247
H 4.0690 3.0487 -0.2024
H 3.3451 0.7704 -0.5337
C 0.7988 1.1891 -1.6321
O 2.2146 3.8030 0.3266
C -4.1033 -3.3567 -2.2490
H -2.0272 -3.9346 -1.9080
H -3.1411 0.5706 -2.2030
C 3.0003 2.8768 -0.3855
C -0.9173 0.1789 0.2740
C -2.7664 -0.0743 -1.4066
H 1.4671 1.5762 -2.3902
H 0.3896 -0.6016 2.4548
H 2.1753 3.4563 1.2260
H 0.5623 1.1366 2.6945
H 2.5871 -0.9103 3.9812
H -1.5821 -0.2415 1.0192
C 3.5272 0.9428 4.2054
H -4.3689 -1.4552 -3.3338
N 2.9171 1.3700 1.4642
C -1.3717 0.3324 -1.0273
C 0.3839 0.5264 0.6411
N -2.8123 -1.4298 -1.9366
C -4.1644 -1.8297 -2.3333
H -4.9068 -1.4293 -1.6326
C 1.2493 1.0535 -0.3166
SMILES: C=C[C@H]1Cc2cc(CN3CCCO3)ccc2[C@@H](CO)N1

56
C20H32O3S
O 1.7049 2.0637 2.4159
H -2.7701 -0.7926 -2.3798
C -1.9387 1.1174 -1.7728
H 2.0217 3.8954 1.6396
C 2.3476 -2.1468 2.0316
C -0.2457 -0.7257 -1.0814
C 1.0376 -2.4230 4.1641
C 1.8394 -0.7110 1.9208
H 0.0728 0.2849 -3.7559
C -3.8412 0.9277 -3.2234
H 1.7424 -2.6961 -1.3469
C 2.6398 -2.6677 0.6217
C 0.4521 -1.0244 4.0107
C 1.4202 -0.1174 3.2629
H 0.1585 2.9620 -3.6637
H -0.0463 -0.9979 -2.1174
S 0.5625 1.9400 -1.5223
O -0.2903 1.5934 3.3290
C -1.5239 1.6399 -3.1544
H -2.3532 1.9985 -1.2668
C 0.9969 -1.0010 -0.2606
H 2.3321 0.0217 3.8520
H -2.9062 2.2022 -4.7709
C 0.8236 1.2529 3.0240
C -0.4856 2.7003 -2.8255
H 0.6194 -3.0927 -0.0499
H -4.7970 1.3328 -2.8957
H 2.9053 -3.7257 0.6613
C -3.1130 0.1916 -2.0617
H -1.5451 -0.2947 -4.1769
H 0.3784 3.2670 1.3718
H -3.1861 3.0137 -3.2308
H -0.9537 3.6035 -2.4351
O 0.6930 -0.6496 1.0843
H 1.7845 -4.0252 2.9112
H -4.0544 0.2404 -4.0409
H 3.5084 -2.1352 0.2236
C -0.7132 0.7202 -0.9603
H 2.6237 -0.0825 1.4808
H -3.7561 0.0470 -1.1953
H 3.2871 -2.1166 2.5950
H -0.4840 -1.0715 3.4531
C 1.1921 3.3597 2.0862
C 1.4580 -2.4475 -0.3225
C -2.8922 2.0674 -3.6894
H 0.3358 -3.0625 4.7004
H -0.8845 0.9189 0.0963
C -0.9168 0.5912 -4.0882
C 1.3630 -3.0236 2.8013
H -1.0472 -1.3748 -0.7150
H 0.4373 -3.1240 2.2303
H 0.2200 -0.5866 4.9811
H 0.8394 3.8652 2.9813
H 1.8116 -0.3494 -0.6104
H -0.8141 1.0238 -5.0847
H 1.9494 -2.3764 4.7685
SMILES: COC(=O)[C@H]1CCC[C@H]2CC[C@@H](C[C@H]3SC[C@]4(C)CCC[C@@H]34)O[C@H]21

56
C20H32O3S
C 1.0551 1.9410 0.1020
O -1.4498 0.4993 -1.9599
H 1.5238 -2.9215 1.1178
H 0.9143 1.4114 -0.8483
H 0.7181 -0.5791 -3.0109
C -1.3195 -2.8039 1.2769
O -0.9162 -1.6467 -2.3162
H 2.6004 3.8070 1.6061
C -0.8599 3.3717 -0.1958
C -1.3689 -1.3573 0.7826
H -3.7252 -2.2641 -1.6365
C 1.5580 3.3461 -0.2571
H -2.2891 -3.0350 1.7310
H -3.8610 -2.5024 0.0838
H 0.9228 4.3670 1.5651
C 1.8224 4.2243 0.9683
C 0.8783 -0.9146 1.4384
H -0.2576 2.5015 1.7325
H 0.3076 -2.1016 -3.8496
C -0.2523 -2.9310 2.3645
H 2.6787 2.7186 -2.0031
H 1.7902 -2.3401 2.7600
C -1.1064 -3.7288 0.0848
H -0.8869 -4.7418 0.4267
H -0.2381 -3.3808 -0.4752
H -0.6706 -0.6288 -4.1117
C 2.8611 3.0911 -0.9956
C -0.0881 -1.2007 -3.3941
S 3.6984 1.7939 -0.0040
C -3.1388 -2.4185 -0.7302
C -2.3406 -3.7270 -0.8287
H -1.2760 4.1673 0.4216
H -3.0057 -4.5467 -0.5516
H -1.7164 -0.7141 1.6026
H 0.4867 -0.3008 2.2653
C -0.3300 2.2051 0.6841
H -2.9860 -0.3432 -0.2209
H 0.3276 3.4489 -2.0247
C 0.3507 3.8835 -1.0236
H 2.2048 1.5939 1.8895
H -0.9747 1.3347 0.6226
H 3.5142 3.9607 -1.0442
O -0.0800 -0.9148 0.3851
H -0.5942 -2.3965 3.2563
H -1.6502 3.0201 -0.8552
H 0.3578 4.9689 -1.1261
C 2.1631 1.2301 0.8593
H 2.9998 -0.6523 1.4419
H -0.1378 -3.9788 2.6471
H 2.2622 -0.6673 -0.1508
C 1.0824 -2.3374 1.9291
H -2.0331 -3.9003 -1.8573
H 2.1570 5.2084 0.6365
C 2.1415 -0.2943 0.8684
C -2.3055 -1.1637 -0.4429
C -1.5179 -0.6607 -1.6358
SMILES: COC(=O)[C@H]1CCC[C@H]2CC[C@@H](C[C@H]3SC[C@@]4(C)CCC[C@H]34)O[C@H]21